One bond to hydrogen stretched or pressed, computed positions (Å) and forces (meV/Å, ±9). Atoms in the order of the SMILES, hydrogens last

molecule	bond	relaxed length (Å)	length (Å)	force on H, away from its neighbour (meV/Å)	energy above the relaxed shape (meV)
CN(C)C/C(CCl)=N\O	C3–H14	1.100	1.012	3493	141

CN(C)C/C(CCl)=N\O:

{"atoms": ["C", "N", "C", "C", "C", "C", "Cl", "N", "O", "H", "H", "H", "H", "H", "H", "H", "H", "H", "H", "H"],
 "positions": [[0.56, -0.522, -1.624], [0.996, -0.147, -0.289], [2.276, 0.537, -0.35], [0.001, 0.707, 0.348], [-1.192, -0.112, 0.748], [-0.988, -1.232, 1.713], [-0.505, -0.595, 3.319], [-2.393, 0.024, 0.333], [-2.524, 1.063, -0.597], [0.455, 0.351, -2.284], [-0.405, -1.025, -1.573], [1.284, -1.206, -2.063], [3.014, -0.115, -0.815], [2.229, 1.393, -0.888], [2.612, 0.776, 0.656], [-0.304, 1.542, -0.291], [0.438, 1.116, 1.262], [-1.908, -1.789, 1.848], [-0.178, -1.875, 1.386], [-3.463, 1.034, -0.794]],
 "forces": [[-8.0, -3.0, 10.0], [-77.0, -123.0, 66.0], [257.0, -2709.0, 1717.0], [24.0, 33.0, 6.0], [3.0, -5.0, 11.0], [-13.0, 7.0, -6.0], [-2.0, -5.0, -3.0], [-8.0, 3.0, -1.0], [-13.0, -6.0, 0.0], [-8.0, 1.0, -19.0], [10.0, 5.0, -8.0], [-3.0, 2.0, 1.0], [10.0, -78.0, 50.0], [-189.0, 2955.0, -1854.0], [20.0, -69.0, 46.0], [-15.0, 5.0, 4.0], [-4.0, -14.0, -16.0], [4.0, 0.0, -3.0], [3.0, 1.0, -1.0], [10.0, -1.0, -1.0]]}